# Geometry (calculated, isolated molecules, Å, at the energy minimum)

## CS(=O)(=O)/C=C/Cc1ccncc1, C9H11NO2S

Rotational constants (GHz): 1.492, 0.338, 0.325

24
C9H11NO2S
C -0.175 -1.113 -3.468
S -0.060 -2.158 -2.050
O 1.252 -2.734 -2.041
O -1.221 -2.999 -2.023
C -0.151 -1.032 -0.710
C -1.168 -1.099 0.145
C -1.321 -0.255 1.378
C -0.227 0.754 1.568
C -0.355 2.057 1.097
C 0.702 2.945 1.261
N 1.858 2.623 1.846
C 1.974 1.371 2.295
C 0.974 0.413 2.182
H -1.149 -0.632 -3.480
H 0.630 -0.384 -3.437
H -0.057 -1.765 -4.331
H 0.692 -0.361 -0.607
H -1.945 -1.831 -0.048
H -2.290 0.246 1.332
H -1.367 -0.925 2.240
H -1.265 2.383 0.612
H 0.618 3.963 0.904
H 2.915 1.122 2.769
H 1.135 -0.586 2.565

## CS(=O)(=O)/C=C\Cc1ccncc1, C9H11NO2S

Rotational constants (GHz): 1.900, 0.345, 0.320

24
C9H11NO2S
C 1.279 -0.866 3.411
S 0.699 0.586 2.590
O -0.679 0.367 2.251
O 1.072 1.720 3.380
C 1.670 0.658 1.123
C 1.409 0.022 -0.021
C 0.277 -0.908 -0.340
C -0.636 -0.282 -1.367
C -1.539 0.712 -1.001
C -2.347 1.274 -1.980
N -2.314 0.924 -3.270
C -1.444 -0.028 -3.609
C -0.592 -0.655 -2.705
H 2.343 -0.762 3.605
H 0.725 -0.922 4.345
H 1.072 -1.733 2.790
H 2.522 1.316 1.228
H 2.092 0.212 -0.843
H -0.293 -1.151 0.553
H 0.697 -1.828 -0.751
H -1.611 1.033 0.030
H -3.060 2.045 -1.718
H -1.427 -0.307 -4.655
H 0.086 -1.426 -3.045

## CS(=O)(=O)C/C=C/C#N, C5H7NO2S

Rotational constants (GHz): 3.663, 0.629, 0.622

16
C5H7NO2S
C 1.064 -0.443 -1.679
S 0.522 -1.637 -0.497
O -0.032 -2.752 -1.203
O 1.569 -1.825 0.461
C -0.833 -0.828 0.349
C -0.389 0.374 1.106
C -0.875 1.596 0.862
C -0.433 2.747 1.586
N -0.084 3.692 2.157
H 1.413 0.446 -1.163
H 1.886 -0.919 -2.210
H 0.252 -0.220 -2.366
H -1.195 -1.615 1.014
H -1.602 -0.607 -0.389
H 0.367 0.227 1.865
H -1.631 1.763 0.107